## Geometry (computed, isolated molecules, Å, at the energy minimum)

### N#Cc1ccc([C@@H]2C=C[C@H](C=O)C=C2)cc1, C14H11NO

Rotational constants (GHz): 1.172, 0.295, 0.260

27
N#Cc1ccc([C@@H]2C=C[C@H](C=O)C=C2)cc1
O 2.699 -1.378 1.541
H -2.337 1.600 -1.455
H 0.872 -0.984 -0.285
H 1.481 2.240 -0.515
C -0.334 1.361 0.385
H -1.809 0.621 1.857
C -1.755 -2.288 -3.816
H 2.065 -1.417 3.447
C -1.772 0.687 -1.588
C 1.130 1.693 0.351
C 0.111 0.410 2.657
C -0.699 0.411 -0.744
C 1.996 1.319 1.290
H 2.002 1.025 3.409
N -2.050 -3.029 -4.656
H -2.956 0.020 -3.256
C -0.314 -1.656 -1.934
C -2.125 -0.196 -2.601
C 2.180 -0.862 2.498
H 3.045 1.558 1.179
H -0.259 -0.025 3.578
C 1.602 0.545 2.507
C 0.028 -0.768 -0.927
C -0.747 0.769 1.703
C -1.395 -1.371 -2.774
H 0.249 -2.566 -2.078
H -0.908 2.279 0.225

### N#Cc1ccc([C@@H]2C=C[C@@H](C=O)C=C2)cc1, C14H11NO

Rotational constants (GHz): 2.111, 0.210, 0.205

27
N#Cc1ccc([C@@H]2C=C[C@@H](C=O)C=C2)cc1
C -0.683 3.432 -0.273
H -0.282 -0.701 -2.260
C -1.246 0.830 0.537
C -0.076 1.093 -0.176
H 0.056 -3.614 0.685
H 1.864 0.044 1.476
H -0.473 4.444 -0.584
N -3.495 5.074 1.019
H 1.711 0.393 -1.064
H 1.741 -2.293 2.014
H 2.700 -3.361 -0.857
C 0.763 -2.975 0.152
O 1.921 -5.077 -0.141
C 1.343 -1.940 1.070
C 0.197 -1.069 -1.361
H 1.099 2.613 -1.131
C 1.889 -3.886 -0.319
C -2.131 1.849 0.848
C 1.420 -0.644 0.767
C -1.848 3.157 0.442
C 0.194 2.399 -0.577
H -3.036 1.646 1.401
C 0.879 -0.042 -0.500
C 0.119 -2.365 -1.058
H -1.460 -0.184 0.849
C -2.759 4.218 0.761
H -0.408 -3.039 -1.721

### CC(=O)Nc1cccc(C(=O)NCCl)c1, C10H11ClN2O2

Rotational constants (GHz): 0.718, 0.297, 0.218

26
CC(=O)Nc1cccc(C(=O)NCCl)c1
N 1.025 -1.721 1.307
C 1.077 0.304 -2.369
H -2.461 3.652 -1.980
C 0.109 0.628 -1.423
O -1.052 2.025 -2.953
H 1.074 0.820 -3.317
N -1.549 2.288 -0.762
C 0.543 -2.469 3.555
O -0.526 -0.588 2.539
H -0.150 -3.304 3.455
C 1.989 -1.326 -0.850
C 1.012 -1.009 0.095
C 0.287 -1.486 2.438
H 1.692 -2.470 1.360
H -2.716 3.903 -0.221
H -0.693 0.174 0.543
H -1.439 1.929 0.168
C -2.617 3.178 -1.020
H 2.726 -2.086 -0.624
H 0.347 -1.973 4.499
H 1.559 -2.859 3.547
C 0.064 -0.029 -0.194
Cl -4.215 2.339 -1.123
C -0.879 1.687 -1.798
C 2.017 -0.674 -2.074
H 2.777 -0.932 -2.797

### CN(C)[C@@H]1CC[C@H](Oc2ccccc2)CC1, C14H21NO

Rotational constants (GHz): 1.282, 0.251, 0.237

37
CN(C)[C@@H]1CC[C@H](Oc2ccccc2)CC1
H -0.380 -0.529 -2.516
H 2.912 -0.111 -0.213
H 3.700 -1.878 2.001
H 4.603 -0.610 1.146
C -4.562 0.722 -0.172
C 0.841 -1.597 -1.115
H -0.073 1.720 -1.428
H 4.421 -0.538 2.900
H -3.903 2.108 -3.184
H 0.946 0.430 2.842
C -2.546 0.873 -2.086
H 0.308 0.995 0.894
H 1.546 -1.219 3.096
C -2.348 0.131 -0.924
C -4.769 1.466 -1.332
C 0.615 0.899 -1.225
C -3.759 1.534 -2.279
H 2.029 -2.327 0.525
C -0.074 -0.438 -1.471
H -3.187 -0.522 0.927
H 1.678 -1.592 -1.818
C 3.917 -0.800 1.970
H -5.703 1.985 -1.490
N 2.733 0.025 1.822
H 1.684 1.942 0.340
C 2.094 -0.155 0.516
H -1.778 0.949 -2.840
H 0.299 -2.533 -1.258
C 1.152 1.001 0.200
H 0.523 -1.553 1.005
C 1.846 -0.171 2.954
O -1.225 -0.580 -0.633
C -3.362 0.061 0.034
H 2.356 0.155 3.860
H -5.338 0.658 0.578
C 1.365 -1.487 0.313
H 1.439 0.987 -1.940

### CN(C)[C@@H]1CC[C@@H](Oc2ccccc2)CC1, C14H21NO

Rotational constants (GHz): 1.715, 0.206, 0.193

37
CN(C)[C@@H]1CC[C@@H](Oc2ccccc2)CC1
H 0.001 1.146 1.619
H 2.439 4.331 1.942
H 0.669 0.244 -2.206
H -2.825 -3.712 2.260
H -3.029 -5.825 0.988
C 0.676 -0.509 0.399
C -0.013 1.931 -1.039
H 0.519 -1.261 1.173
H 1.720 0.802 1.723
H -1.414 -0.225 -0.058
H 1.621 5.261 0.152
H 2.296 4.121 -1.027
H 1.570 -0.804 -0.157
H 0.552 4.456 -0.983
C -1.263 -2.753 -0.582
H -2.086 -5.958 -1.306
C 1.436 4.323 -0.368
H 2.066 1.715 -0.543
C 1.121 1.952 -0.014
C 0.881 0.864 1.033
C -2.535 -4.970 0.550
N 1.235 3.270 0.617
C -0.221 0.550 -1.651
H -0.962 -3.985 -2.298
C -1.372 -3.946 -1.300
H 3.292 3.012 1.119
C -1.787 -2.672 0.707
C 2.334 3.314 1.571
H 2.137 2.671 2.424
H -0.927 2.264 -0.539
C -2.004 -5.042 -0.737
O -0.647 -1.734 -1.241
C -2.421 -3.785 1.260
H -1.709 -1.767 1.288
C -0.485 -0.483 -0.577
H -1.053 0.568 -2.354
H 0.186 2.635 -1.845

### CC(=O)Nc1cc2cc(N)c(CN)cc2cn1, C12H14N4O

Rotational constants (GHz): 1.393, 0.209, 0.184

31
CC(=O)Nc1cc2cc(N)c(CN)cc2cn1
N 2.335 1.830 -2.410
H 3.293 2.077 -2.200
C 1.640 1.360 -1.308
H 4.951 3.307 -0.302
N -2.814 -2.251 0.866
H -0.365 0.556 3.048
C -1.776 -1.315 0.788
H -4.930 -3.616 1.248
N -1.514 -0.770 2.005
H -1.374 -1.459 -1.300
O -2.995 -2.963 -1.292
C -1.111 -0.985 -0.369
H 0.442 -0.040 -2.387
C -4.453 -3.943 0.327
H 1.420 1.986 2.031
C 0.198 0.562 0.963
C 0.655 0.402 -1.422
C 1.921 1.952 -0.033
H 2.670 3.863 -0.585
C -0.089 -0.012 -0.297
C -3.360 -3.008 -0.133
C 2.952 3.039 0.075
H 4.585 1.815 0.236
H -4.022 -4.930 0.489
N 4.269 2.563 -0.368
H 2.239 1.263 -3.236
C 1.213 1.542 1.064
C -0.560 0.129 2.070
H -5.192 -4.022 -0.464
H 2.951 3.421 1.099
H -3.180 -2.349 1.798